A relaxed molecule: calculated positions (Å); atoms in the order of the SMILES, hydrogens last

C1: at (1.873, 0.081, -2.866)
C2: at (1.283, 0.273, -1.484)
N3: at (0.926, 1.661, -1.310)
O4: at (2.302, -0.167, -0.582)
C5: at (0.025, -0.597, -1.318)
C6: at (-0.595, -0.481, 0.044)
C7: at (-0.164, -1.297, 1.095)
C8: at (-0.698, -1.164, 2.369)
C9: at (-1.683, -0.204, 2.608)
C10: at (-2.240, -0.062, 3.922)
N11: at (-2.690, 0.055, 4.983)
C12: at (-2.130, 0.613, 1.569)
C13: at (-1.587, 0.470, 0.300)
H14: at (2.755, 0.711, -2.977)
H15: at (2.174, -0.956, -3.000)
H16: at (1.145, 0.354, -3.626)
H17: at (0.548, 1.827, -0.385)
H18: at (1.751, 2.238, -1.410)
H19: at (1.987, -0.023, 0.314)
H20: at (0.320, -1.630, -1.503)
H21: at (-0.694, -0.301, -2.080)
H22: at (0.590, -2.050, 0.906)
H23: at (-0.363, -1.800, 3.176)
H24: at (-2.898, 1.348, 1.759)
H25: at (-1.936, 1.100, -0.507)

SMILES: C[C@](N)(O)Cc1ccc(C#N)cc1